## Reaction energies (calculated, isolated molecules, 298.15 K, from a machine-learned potential, ±0.04 eV)

reaction	type	heat of reaction (eV)	Gibbs energy of reaction (eV)
CC(=O)Nc1nc(C(C)=O)co1 + nitric acid (O[N+](=O)[O-]) = CC(=O)Nc1nc(C(C)=O)c([N+](=O)[O-])o1 + water (O)	nitration of the aromatic ring with nitric acid	-0.697	-0.640
C=CCC=Cc1cccc(-c2ccccc2)c1 + chlorine (ClCl) = C=CCC=Cc1cc(-c2ccccc2)ccc1Cl + hydrogen chloride (Cl)	chlorination of the aromatic ring	-1.260	-1.230
C#Cc1ccccc1C(=O)O + chlorine (ClCl) = C#Cc1cc(Cl)ccc1C(=O)O + hydrogen chloride (Cl)	chlorination of the aromatic ring	-1.250	-1.230
OCc1c[nH]c(CO)n1 + chlorine (ClCl) = OCc1nc(CO)c(Cl)[nH]1 + hydrogen chloride (Cl)	chlorination of the aromatic ring	-1.128	-1.109
CC1CCC(S(C)(=O)=O)C1 + chlorine (ClCl) = CC1CCC(S(C)(=O)=O)C1Cl + hydrogen chloride (Cl)	chlorination of a saturated carbon	-1.348	-1.315
O=C(CS)c1cccc(C(F)(F)F)c1 + methylamine (CN) = CN=C(CS)c1cccc(C(F)(F)F)c1 + water (O)	imine formation with methylamine	-0.044	0.022
COCNC(=O)c1cccc(C(N)=O)c1 + chlorine (ClCl) = NC(=O)c1cccc(C(=O)NCOCCl)c1 + hydrogen chloride (Cl)	chlorination of a saturated carbon	-1.359	-1.309
CC(=O)Oc1ccc2nc(N)[nH]c2c1 + methane (C) = ethane (CC) + Nc1nc2ccc(OC=O)cc2[nH]1	exchange of groups with methane	0.434	0.425